## Enthalpies of homolysis of CC(=O)OCC(=O)CCN (calculated, gas phase, 298.15 K, ±0.5 kcal/mol)

bond	radicals formed	enthalpy of homolysis (kcal/mol)
N-H	CC(=O)OCC(=O)CC[NH] + hydrogen atom, [H]	101.4
C-O	acetyl radical, C[C]=O + NCCC(=O)C[O]	100.4
C-H	[CH2]C(=O)OCC(=O)CCN + hydrogen atom, [H]	99.4
C-C	methyl radical, [CH3] + NCCC(=O)CO[C]=O	96.7
C-H	CC(=O)OCC(=O)[CH]CN + hydrogen atom, [H]	94.8
C-H	CC(=O)O[CH]C(=O)CCN + hydrogen atom, [H]	93.3
C-H	CC(=O)OCC(=O)C[CH]N + hydrogen atom, [H]	92.0
C-N	[CH2]CC(=O)COC(C)=O + amino radical, [NH2]	87.7
C-C	CC(=O)OC[C]=O + [CH2]CN	87.3
C-C	[CH2]OC(C)=O + NCC[C]=O	83.2
C-O	CC([O])=O + [CH2]C(=O)CCN	82.5
C-C	[CH2]C(=O)COC(C)=O + [CH2]N	79.3